Calculated tautomeric equilibria (isolated molecules, 298.15 K, machine-learned potential, ±1.5 kJ/mol)

tautomer A: tautomer B; ΔH (A to B) (kJ/mol); ΔG (A to B) (kJ/mol)
Sc1ccnc(Cl)c1: S=c1cc[nH]c(Cl)c1; 38.1; 39.4
Sc1ccnc(Cl)c1: S=C1C=CN=C(Cl)C1; 94.3; 93.2